Computed conformers (gas phase, atoms numbered as in the SMILES, hydrogens last, ±0.004 eV):

CSc1ccncc1N:

conformer  shape                                ΔE (eV)
1          C1-S2-C3-C4 110°; C7-C8-N9-H16 24°   0.000
2          C1-S2-C3-C4 -11°; C7-C8-N9-H16 148°  0.008

OCC[C@@H](O)/C=C/F:

conformer  shape                                                                                                                      ΔE (eV)
1          H9-O1-C2-C3 50°; O1-C2-C3-C4 -75°; C2-C3-C4-O5 57°; C3-C4-O5-H15 176°; C3-C4-C6-C7 123°; hydrogen bond O1-H···O5 2.00 Å    0.000
2          H9-O1-C2-C3 175°; O1-C2-C3-C4 -61°; C2-C3-C4-O5 71°; C3-C4-O5-H15 -43°; C3-C4-C6-C7 -118°; hydrogen bond O5-H···O1 1.94 Å  0.003
3          H9-O1-C2-C3 -172°; O1-C2-C3-C4 63°; C2-C3-C4-O5 -69°; C3-C4-O5-H15 38°; C3-C4-C6-C7 -127°; hydrogen bond O5-H···O1 1.93 Å  0.015
4          H9-O1-C2-C3 47°; O1-C2-C3-C4 -74°; C2-C3-C4-O5 60°; C3-C4-O5-H15 -172°; C3-C4-C6-C7 -107°; hydrogen bond O1-H···O5 2.01 Å  0.042
5          H9-O1-C2-C3 -72°; O1-C2-C3-C4 -62°; C2-C3-C4-O5 65°; C3-C4-O5-H15 -43°; C3-C4-C6-C7 118°; hydrogen bond O5-H···O1 1.97 Å   0.042

OCC[C@@H](O)/C=C\F:

conformer  shape                                                                                                                     ΔE (eV)
1          H9-O1-C2-C3 49°; O1-C2-C3-C4 -75°; C2-C3-C4-O5 58°; C3-C4-O5-H15 -179°; C3-C4-C6-C7 120°; hydrogen bond O1-H···O5 2.00 Å  0.000
2          H9-O1-C2-C3 174°; O1-C2-C3-C4 -62°; C2-C3-C4-O5 70°; C3-C4-O5-H15 -43°; C3-C4-C6-C7 84°; hydrogen bond O5-H···O1 1.95 Å   0.022
3          H9-O1-C2-C3 81°; O1-C2-C3-C4 -60°; C2-C3-C4-O5 178°; C3-C4-O5-H15 -173°; C3-C4-C6-C7 101°                                 0.063
4          H9-O1-C2-C3 -173°; O1-C2-C3-C4 65°; C2-C3-C4-O5 63°; C3-C4-O5-H15 -177°; C3-C4-C6-C7 122°                                 0.065
5          H9-O1-C2-C3 75°; O1-C2-C3-C4 57°; C2-C3-C4-O5 -69°; C3-C4-O5-H15 49°; C3-C4-C6-C7 92°; hydrogen bond O5-H···O1 2.02 Å     0.066

CNc1nc(C(=O)N(CO)[C@@]2(O)CC[C@@H]2Br)ncc1C(C)=O:

conformer  shape                                                                                                                                                                                         ΔE (eV)
1          C1-N2-C3-N4 2°; N4-C5-C6-O7 126°; C5-C6-N8-C9 166°; C6-N8-C9-O10 78°; N8-C9-O10-H29 -69°; hydrogen bond N2-H···O22 1.87 Å; hydrogen bond O12-H···N4 1.95 Å                                    0.000
2          C1-N2-C3-N4 0°; N4-C5-C6-O7 -58°; C5-C6-N8-C9 9°; C6-N8-C9-O10 82°; N8-C9-O10-H29 -70°; hydrogen bond N2-H···O22 1.89 Å; hydrogen bond O10-H···N17 2.02 Å; hydrogen bond O12-H···O10 2.26 Å   0.040
3          C1-N2-C3-N4 1°; N4-C5-C6-O7 126°; C5-C6-N8-C9 -12°; C6-N8-C9-O10 96°; N8-C9-O10-H29 -63°; hydrogen bond N2-H···O22 1.87 Å; hydrogen bond O10-H···N4 2.07 Å; hydrogen bond O12-H···O7 2.13 Å   0.062
4          C1-N2-C3-N4 -1°; N4-C5-C6-O7 49°; C5-C6-N8-C9 14°; C6-N8-C9-O10 -100°; N8-C9-O10-H29 64°; hydrogen bond N2-H···O22 1.89 Å; hydrogen bond O10-H···N17 2.10 Å; hydrogen bond O12-H···O7 1.89 Å  0.104
5          C1-N2-C3-N4 0°; N4-C5-C6-O7 48°; C5-C6-N8-C9 34°; C6-N8-C9-O10 72°; N8-C9-O10-H29 61°; hydrogen bond N2-H···O22 1.89 Å; hydrogen bond O12-H···O7 2.25 Å                                       0.140

C#Cc1nc2ccc(C(=O)O)cc2[nH]1:

conformer  shape                                    ΔE (eV)
1          C7-C8-C9-O10 -180°; C8-C9-O11-H18 -180°  0.000
2          C7-C8-C9-O10 0°; C8-C9-O11-H18 180°      0.007
3          C7-C8-C9-O10 161°; C8-C9-O11-H18 -7°     0.253
4          C7-C8-C9-O10 24°; C8-C9-O11-H18 10°      0.300

C=C(CO/C=C/[N+](=O)[O-])c1ccc(OC)cc1:

conformer  shape                                                                                       ΔE (eV)
1          C1-C2-C3-O4 140°; C2-C3-O4-C5 -68°; C3-O4-C5-C6 -1°; C5-C6-N7-O8 0°; C1-C2-C10-C11 -35°     0.000
2          C1-C2-C3-O4 -125°; C2-C3-O4-C5 -177°; C3-O4-C5-C6 0°; C5-C6-N7-O8 -179°; C1-C2-C10-C11 29°  0.017
3          C1-C2-C3-O4 102°; C2-C3-O4-C5 180°; C3-O4-C5-C6 0°; C5-C6-N7-O8 2°; C1-C2-C10-C11 28°       0.026
4          C1-C2-C3-O4 -2°; C2-C3-O4-C5 180°; C3-O4-C5-C6 0°; C5-C6-N7-O8 179°; C1-C2-C10-C11 -41°     0.031
5          C1-C2-C3-O4 13°; C2-C3-O4-C5 78°; C3-O4-C5-C6 -5°; C5-C6-N7-O8 177°; C1-C2-C10-C11 -32°     0.033